# Isomers of C8H10O (computed, gas phase, 298.15 K, ±0.19 kcal/mol)

isomer: ΔH relative to the lowest isomer listed (kcal/mol)
- C=CC/C=C/C(=C)C=O: 0.0
- C=CC/C=C\C(=C)C=O: 2.0